Deprotonation enthalpies of NNc1nnc(Br)o1 (calculated, isolated molecules, 298.15 K, ±0.02 eV)

| ion formed | atom | deprotonation enthalpy (eV) |
| --- | --- | --- |
| N[N-]c1nnc(Br)o1 | N | 14.859 |
| [NH-]Nc1nnc(Br)o1 | N | 16.064 |